Tautomers, calculated (gas phase, 298.15 K, ±0.4 kcal/mol):

tautomer A	tautomer B	ΔH (A to B) (kcal/mol)	ΔG (A to B) (kcal/mol)
NCOC(O)C(N)=S	NCOC(=O)C(N)S	-8.1	-8.7
N=C(S)C(O)OCN	NCOC(=O)C(N)S	-16.5	-16.7
NCOC(O)=C(N)S	NCOC(=O)C(N)S	-21.9	-21.6
C#CN1N=CNC1=C	C#Cn1ncnc1C	-25.7	-25.4
C#CN1NC=NC1=C	C#Cn1ncnc1C	-34.4	-34.9
COCC=COC=CO	COCC=COCC=O	-5.7	-6.2
C=CC=C(O)N(C)CF	C=CCC(=O)N(C)CF	-17.9	-18.4
N=CC(O)C=CCCl	NCC(=O)C=CCCl	-8.8	-9.6
NC=C(O)C=CCCl	NCC(=O)C=CCCl	-3.7	-4.5
CSC1=NC(S)=CC1	CSc1ccc(S)[nH]1	-7.6	-7.1
CSC1=CCC(=S)N1	CSc1ccc(S)[nH]1	-2.9	-3.2
CSC1=CCC(S)=N1	CSc1ccc(S)[nH]1	-10.4	-10.3
CSC1=NC(=S)CC1	CSc1ccc(S)[nH]1	-2.0	-1.9